Enthalpies of isomers of C10H11F, calculated (gas phase, 298.15 K, machine-learned potential, ±0.2 kcal/mol)

| isomer | enthalpy above the lowest of these (kcal/mol) |
| --- | --- |
| Cc1ccc([C@H]2C[C@H]2F)cc1 | 1.6 |
| Cc1ccc([C@H]2C[C@@H]2F)cc1 | 0.0 |